# Geometry, computed (gas phase, Å, at the energy minimum)

25
C7H14N2O2
N -0.941 0.119 1.080
C 0.279 1.883 0.028
C 0.294 -1.874 -0.524
H 0.395 -0.108 -2.461
C -0.569 0.489 2.440
N -0.004 0.558 0.126
H -0.618 1.567 2.616
H 1.815 -0.501 0.206
H 2.128 -2.480 -1.564
H 2.153 -0.042 -2.210
O -0.339 2.787 0.547
H -2.458 1.594 0.813
H -2.508 0.195 -0.283
H 0.420 -2.566 0.304
C 0.894 -0.470 -0.383
H -0.762 -1.801 -0.774
C 1.156 -2.048 -1.794
H 0.718 -2.586 -2.631
H 0.440 0.133 2.640
C 1.229 -0.509 -1.887
H -2.979 -0.000 1.410
C -2.299 0.517 0.734
H 1.448 3.060 -0.792
H -1.251 -0.017 3.121
O 1.361 2.101 -0.762
SMILES: CN(C)N(C(=O)O)C1CCC1

23
C5H13N3O2
H 2.067 -2.107 0.398
N 0.562 -0.690 0.542
H -2.158 0.716 -1.277
H -0.500 -1.803 2.015
H 1.138 -1.258 2.450
N -0.512 -0.151 -0.166
O -1.865 -1.975 -0.028
H 1.420 -1.559 -1.151
H -0.187 3.112 0.020
C 0.220 -0.987 1.931
H 0.526 0.562 -2.434
H -1.079 2.035 1.108
N -0.396 1.160 -0.659
C -1.678 -0.848 -0.410
C -0.226 2.109 0.438
C 0.705 1.255 -1.615
H 0.696 1.915 0.994
H -0.189 -0.094 2.397
H 1.665 1.025 -1.142
C 1.156 -1.840 -0.135
H 0.483 -2.700 -0.159
O -2.579 -0.147 -1.111
H 0.733 2.269 -2.006
SMILES: CN(C)N(C(=O)O)N(C)C